Computed positions (Å), relaxed molecules. Atoms in the order of the SMILES, hydrogens last

# O/N=C(\Cl)Cc1cccs1

atom x y z
O1 1.895 -2.748 1.952
N2 1.062 -1.645 2.058
C3 0.260 -1.520 1.080
Cl4 0.207 -2.609 -0.255
C5 -0.696 -0.366 1.049
C6 -0.431 0.572 -0.088
C7 -1.229 0.824 -1.169
C8 -0.658 1.762 -2.072
C9 0.566 2.200 -1.658
S10 1.028 1.479 -0.175
H11 2.421 -2.683 2.753
H12 -0.615 0.140 2.011
H13 -1.710 -0.752 0.949
H14 -2.187 0.347 -1.310
H15 -1.132 2.093 -2.984
H16 1.219 2.907 -2.141

Bonds of each atom but hydrogen, with their lengths:
O1: N2 1.386, H11 0.960
N2: O1 1.386, C3 1.271
C3: N2 1.271, Cl4 1.724, C5 1.499
Cl4: C3 1.724
C5: C3 1.499, C6 1.498, H12 1.090, H13 1.090
C6: C5 1.498, C7 1.367, S10 1.720
C7: C6 1.367, C8 1.422, H14 1.079
C8: C7 1.422, C9 1.364, H15 1.080
C9: C8 1.364, S10 1.712, H16 1.077
S10: C6 1.720, C9 1.712

Double bond: N2=C3
Aromatic bonds: C6:C7, C6:S10, C7:C8, C8:C9, C9:S10

N2=C3 Z: O1 and Cl4 on the same side

# C[C@@H](Cl)C(=O)O

atom x y z
C1 -1.169 0.011 -0.906
C2 -0.403 -0.172 0.381
Cl3 -0.457 -1.886 0.907
C4 1.061 0.189 0.231
O5 1.638 0.280 -0.818
O6 1.642 0.403 1.422
H7 -1.147 1.061 -1.195
H8 -2.201 -0.302 -0.770
H9 -0.713 -0.574 -1.700
H10 -0.826 0.399 1.202
H11 2.572 0.589 1.245

Bonds of each atom but hydrogen, with their lengths:
C1: C2 1.509, H7 1.089, H8 1.087, H9 1.087
C2: C1 1.509, Cl3 1.794, C4 1.515, H10 1.086
Cl3: C2 1.794
C4: C2 1.515, O5 1.201, O6 1.342
O5: C4 1.201
O6: C4 1.342, H11 0.965

Double bond: C4=O5

C2 [C@@H]: H10, Cl3, C4 clockwise seen from C1